Calculated positions (Å), a relaxed molecule. Atoms in the order of the SMILES, hydrogens last

N#CC(N)(N)Cc1ccc([N+](=O)[O-])cc1

Bonds of each atom but hydrogen, with their lengths:
N1: C2 1.16
C2: N1 1.16, C3 1.49
C3: C2 1.49, N4 1.45, N5 1.46, C6 1.54
N4: C3 1.45, H16 1.01, H17 1.01
N5: C3 1.46, H18 1.01, H19 1.01
C6: C3 1.54, C7 1.50, H20 1.10, H21 1.09
C7: C6 1.50, C8 1.40, C15 1.40
C8: C7 1.40, C9 1.39, H22 1.07
C9: C8 1.39, C10 1.38, H23 1.08
C10: C9 1.38, N11 1.47, C14 1.39
N11: C10 1.47, O12 1.23, O13 1.22
O12: N11 1.23
O13: N11 1.22
C14: C10 1.39, C15 1.38, H24 1.08
C15: C7 1.40, C14 1.38, H25 1.08

Double bond: N11=O12
Triple bond: N1#C2
Aromatic bonds: C7:C8, C7:C15, C8:C9, C9:C10, C10:C14, C14:C15

atom x y z
N1 0.20 3.38 -0.08
C2 -0.26 2.58 0.62
C3 -0.88 1.53 1.47
N4 -1.12 2.13 2.77
N5 -2.10 1.01 0.87
C6 0.12 0.38 1.66
C7 0.44 -0.37 0.40
C8 1.45 0.09 -0.45
C9 1.73 -0.58 -1.64
C10 1.00 -1.71 -1.95
N11 1.29 -2.43 -3.20
O12 2.21 -2.00 -3.89
O13 0.60 -3.40 -3.47
C14 -0.01 -2.19 -1.13
C15 -0.28 -1.52 0.05
H16 -1.65 2.99 2.68
H17 -1.68 1.49 3.32
H18 -1.91 0.57 -0.02
H19 -2.76 1.76 0.70
H20 -0.34 -0.30 2.39
H21 1.02 0.80 2.11
H22 2.01 0.97 -0.20
H23 2.51 -0.24 -2.31
H24 -0.55 -3.08 -1.41
H25 -1.05 -1.88 0.71